**Computed deprotonation enthalpy by substituent (gas phase, 298.15 K, from a machine-learned potential, ±3 kJ/mol)**

substituent: molecule, product, deprotonation enthalpy (kJ/mol)
bromo: O=C(NCCc1ccccc1)c1cccc(Br)c1, O=C([N-]CCc1ccccc1)c1cccc(Br)c1, 1447.8
chloro: O=C(NCCc1ccccc1)c1cccc(Cl)c1, O=C([N-]CCc1ccccc1)c1cccc(Cl)c1, 1449.1
fluoro: O=C(NCCc1ccccc1)c1cccc(F)c1, O=C([N-]CCc1ccccc1)c1cccc(F)c1, 1452.3
mercapto: O=C(NCCc1ccccc1)c1cccc(S)c1, O=C([N-]CCc1ccccc1)c1cccc(S)c1, 1454.0
hydroxy: O=C(NCCc1ccccc1)c1cccc(O)c1, O=C([N-]CCc1ccccc1)c1cccc(O)c1, 1461.3
H: O=C(NCCc1ccccc1)c1ccccc1, O=C([N-]CCc1ccccc1)c1ccccc1, 1466.7
methyl: Cc1cccc(C(=O)NCCc2ccccc2)c1, Cc1cccc(C(=O)[N-]CCc2ccccc2)c1, 1469.2
amino: Nc1cccc(C(=O)NCCc2ccccc2)c1, Nc1cccc(C(=O)[N-]CCc2ccccc2)c1, 1472.8